## Electron affinities of radicals (computed, gas phase, 298.15 K, ±2 kJ/mol)

radical: anion | electron affinity (kJ/mol)
[CH2]C(=O)c1ccccc1NN: [CH2-]C(=O)c1ccccc1NN | 215
CC(=O)c1ccccc1[N]N: CC(=O)c1ccccc1[N-]N | 169
CC(=O)c1ccccc1N[NH]: CC(=O)c1ccccc1N[NH-] | 112
COc1ccc2c(c1)[N]C=C2Br: COc1ccc2c(Br)c[n-]c2c1 | 247
[C]#CCNc1cccc(NC(C)=O)c1: [C-]#CCNc1cccc(NC(C)=O)c1 | 321
C#CC[N]c1cccc(NC(C)=O)c1: C#CC[N-]c1cccc(NC(C)=O)c1 | 210
C#CCNc1cccc([N]C(C)=O)c1: C#CCNc1cccc([N-]C(C)=O)c1 | 258
C#CCNc1cccc(NC([CH2])=O)c1: C#CCNc1cccc(NC([CH2-])=O)c1 | 185
CS[C](NC(=O)c1ccccc1)S(C)(=O)=O: CS[C-](NC(=O)c1ccccc1)S(C)(=O)=O | 232
CSC([N]C(=O)c1ccccc1)S(C)(=O)=O: CSC([N-]C(=O)c1ccccc1)S(C)(=O)=O | 375
[CH2]S(=O)(=O)C(NC(=O)c1ccccc1)SC: [CH2-]S(=O)(=O)C(NC(=O)c1ccccc1)SC | 268
S=C([N]c1ccc(Cl)cc1)NC1CO1: S=C([N-]c1ccc(Cl)cc1)NC1CO1 | 310
S=C([N]C1CO1)Nc1ccc(Cl)cc1: S=C([N-]C1CO1)Nc1ccc(Cl)cc1 | 341
CC(C)(C)c1nccc(F)c1C([NH])=O: CC(C)(C)c1nccc(F)c1C([NH-])=O | 329
[O]C(=O)C1CNCSC1: O=C([O-])C1CNCSC1 | 360
O=C(O)[C]1CNCSC1: O=C(O)[C-]1CNCSC1 | 195